**Conformers, computed (gas phase, atoms numbered as in the SMILES, hydrogens last, from a machine-learned potential, ±0.4 kJ/mol)**

CC(C)(C)SC(=O)c1nonc1C(N)=O:

conformer	shape	relative energy (kJ/mol)
1	C1-C2-S5-C6 -61°; C2-S5-C6-O7 -3°; S5-C6-C8-N9 68°; N11-C12-C13-N14 16°; C12-C13-N14-H25 -176°	0.00
2	C1-C2-S5-C6 64°; C2-S5-C6-O7 -5°; S5-C6-C8-N9 75°; N11-C12-C13-N14 11°; C12-C13-N14-H25 -4°	0.12
3	C1-C2-S5-C6 -63°; C2-S5-C6-O7 0°; S5-C6-C8-N9 2°; N11-C12-C13-N14 177°; C12-C13-N14-H25 179°; hydrogen bond N14-H···O7 1.83 Å	0.35
4	C1-C2-S5-C6 -60°; C2-S5-C6-O7 -5°; S5-C6-C8-N9 84°; N11-C12-C13-N14 5°; C12-C13-N14-H25 -1°	0.39

O=[N+]([O-])c1ccc2cccc(O)c2c1:

conformer	shape	relative energy (kJ/mol)
1	O1-N2-C4-C5 1°; C10-C11-O12-H20 0°	0.00
2	O1-N2-C4-C5 0°; C10-C11-O12-H20 180°	5.97